Calculated enthalpies of homolysis (isolated molecules, 298.15 K, some bonds left out, ±2 kJ/mol)

COCCC(=O)OC(C)CC(=O)OC:

bond	radicals formed	enthalpy of homolysis (kJ/mol)
C-H	[CH2]C(CC(=O)OC)OC(=O)CCOC + hydrogen atom, [H]	431
C-O	COCC[C]=O + COC(=O)CC(C)[O]	426
C-H	[CH2]OC(=O)CC(C)OC(=O)CCOC + hydrogen atom, [H]	422
C-O	COCCC(=O)OC(C)C[C]=O + methoxy radical, C[O]	420
C-H	COCCC(=O)O[C](C)CC(=O)OC + hydrogen atom, [H]	417
C-H	[CH2]OCCC(=O)OC(C)CC(=O)OC + hydrogen atom, [H]	403
C-H	COCCC(=O)OC(C)[CH]C(=O)OC + hydrogen atom, [H]	402
C-H	CO[CH]CC(=O)OC(C)CC(=O)OC + hydrogen atom, [H]	401
C-H	COC[CH]C(=O)OC(C)CC(=O)OC + hydrogen atom, [H]	399
C-C	[CH2]C(C)OC(=O)CCOC + CO[C]=O	396
C-C	[CH2]COC + COC(=O)CC(C)O[C]=O	393
C-C	COCCC(=O)O[CH]CC(=O)OC + methyl radical, [CH3]	381
C-O	COCCC([O])=O + C[CH]CC(=O)OC	380
C-O	COCCC(=O)OC(C)CC([O])=O + methyl radical, [CH3]	369
C-O	methoxy radical, C[O] + [CH2]CC(=O)OC(C)CC(=O)OC	358
C-C	C[CH]OC(=O)CCOC + [CH2]C(=O)OC	358
C-O	methyl radical, [CH3] + COC(=O)CC(C)OC(=O)CC[O]	351
C-C	[CH2]OC + [CH2]C(=O)OC(C)CC(=O)OC	348

COCCC(=O)OC(C)CCCO:

bond	radicals formed	enthalpy of homolysis (kJ/mol)
O-H	COCCC(=O)OC(C)CCC[O] + hydrogen atom, [H]	445
C-H	[CH2]C(CCCO)OC(=O)CCOC + hydrogen atom, [H]	431
C-O	COCC[C]=O + CC([O])CCCO	426
C-H	COCCC(=O)OC(C)[CH]CCO + hydrogen atom, [H]	413
C-H	[CH2]OCCC(=O)OC(C)CCCO + hydrogen atom, [H]	411
C-H	COCCC(=O)OC(C)C[CH]CO + hydrogen atom, [H]	411
C-H	COCCC(=O)O[C](C)CCCO + hydrogen atom, [H]	409
C-O	[CH2]CCC(C)OC(=O)CCOC + hydroxyl radical, [OH]	401
C-H	CO[CH]CC(=O)OC(C)CCCO + hydrogen atom, [H]	400
C-H	COC[CH]C(=O)OC(C)CCCO + hydrogen atom, [H]	397
C-C	[CH2]COC + CC(CCCO)O[C]=O	396
C-H	COCCC(=O)OC(C)CC[CH]O + hydrogen atom, [H]	391
C-O	COCCC([O])=O + C[CH]CCCO	388
C-C	[CH2]C(C)OC(=O)CCOC + [CH2]CO	386
C-C	COCCC(=O)O[CH]CCCO + methyl radical, [CH3]	385
C-C	C[CH]OC(=O)CCOC + [CH2]CCO	380
C-C	[CH2]CC(C)OC(=O)CCOC + [CH2]O	368
C-O	methoxy radical, C[O] + [CH2]CC(=O)OC(C)CCCO	362
C-C	[CH2]OC + [CH2]C(=O)OC(C)CCCO	353
C-O	methyl radical, [CH3] + CC(CCCO)OC(=O)CC[O]	352

COCCC(=O)OC(C)CCCl:

bond	radicals formed	enthalpy of homolysis (kJ/mol)
C-H	[CH2]C(CCCl)OC(=O)CCOC + hydrogen atom, [H]	431
C-O	COCC[C]=O + CC([O])CCCl	427
C-H	COCCC(=O)O[C](C)CCCl + hydrogen atom, [H]	420
C-H	COCCC(=O)OC(C)[CH]CCl + hydrogen atom, [H]	418
C-H	COCCC(=O)OC(C)C[CH]Cl + hydrogen atom, [H]	413
C-H	[CH2]OCCC(=O)OC(C)CCCl + hydrogen atom, [H]	407
C-H	COC[CH]C(=O)OC(C)CCCl + hydrogen atom, [H]	403
C-H	CO[CH]CC(=O)OC(C)CCCl + hydrogen atom, [H]	399
C-C	[CH2]COC + CC(CCCl)O[C]=O	396
C-O	COCCC([O])=O + C[CH]CCCl	387
C-C	COCCC(=O)O[CH]CCCl + methyl radical, [CH3]	382
C-C	[CH2]C(C)OC(=O)CCOC + [CH2]Cl	381
C-C	C[CH]OC(=O)CCOC + [CH2]CCl	378
C-O	methoxy radical, C[O] + [CH2]CC(=O)OC(C)CCCl	365
C-Cl	[CH2]CC(C)OC(=O)CCOC + chlorine atom, [Cl]	360
C-C	[CH2]OC + [CH2]C(=O)OC(C)CCCl	352